Vibrations (computed, gas phase, harmonic):

**NCc1cccc(/C=C/CC=O)c1, C11H13NO**

Frequencies (harmonic, cm-1): 20, 42, 44, 85, 92, 119, 164, 234, 267, 272, 304, 362, 402, 442, 461, 509, 535, 604, 633, 706, 761, 791, 845, 852, 856, 908, 923, 934, 976, 992, 999, 1012, 1018, 1069, 1072, 1109, 1120, 1177, 1188, 1191, 1213, 1266, 1289, 1298, 1324, 1334, 1348, 1360, 1414, 1428, 1466, 1471, 1515, 1528, 1636, 1649, 1660, 1700, 1780, 2924, 2997, 3041, 3056, 3111, 3136, 3160, 3172, 3183, 3187, 3202, 3503, 3593
Zero-point energy: 568.4 kJ/mol
Entropy at 298.15 K (vibrations below 60 cm^-1 counted as 60): 480.5 J/(mol K)
Rotational constants (GHz): 1.890, 0.293, 0.263

**NCc1cccc(/C=C\CC=O)c1, C11H13NO**

Frequencies (harmonic, cm-1): 34, 38, 68, 82, 113, 156, 172, 255, 260, 276, 320, 404, 427, 469, 482, 507, 553, 606, 678, 716, 739, 763, 810, 821, 856, 920, 932, 943, 994, 998, 1001, 1004, 1018, 1045, 1074, 1098, 1112, 1175, 1185, 1193, 1212, 1260, 1272, 1292, 1298, 1343, 1355, 1421, 1423, 1442, 1476, 1481, 1516, 1527, 1628, 1653, 1659, 1690, 1774, 2929, 3007, 3037, 3059, 3128, 3145, 3169, 3172, 3190, 3198, 3204, 3499, 3588
Zero-point energy: 570.3 kJ/mol
Entropy at 298.15 K (vibrations below 60 cm^-1 counted as 60): 471.0 J/(mol K)
Rotational constants (GHz): 1.062, 0.563, 0.384

**NCc1cccc(/C=C/CCc2ccccc2)c1, C17H19N**

Frequencies (harmonic, cm-1): 12, 18, 26, 36, 70, 87, 103, 131, 168, 224, 240, 278, 308, 328, 354, 364, 388, 411, 458, 474, 499, 533, 579, 619, 629, 638, 710, 712, 748, 761, 783, 802, 849, 854, 861, 878, 904, 912, 923, 930, 958, 987, 988, 992, 998, 1005, 1015, 1018, 1020, 1050, 1097, 1099, 1103, 1120, 1156, 1168, 1177, 1182, 1188, 1199, 1220, 1236, 1269, 1315, 1323, 1331, 1346, 1349, 1351, 1368, 1372, 1384, 1393, 1478, 1485, 1487, 1496, 1498, 1521, 1533, 1629, 1632, 1652, 1654, 1667, 1707, 3023, 3040, 3051, 3078, 3092, 3099, 3134, 3155, 3165, 3166, 3167, 3169, 3175, 3185, 3194, 3198, 3206, 3488, 3571
Zero-point energy: 832.4 kJ/mol
Entropy at 298.15 K (vibrations below 60 cm^-1 counted as 60): 552.0 J/(mol K)
Rotational constants (GHz): 0.642, 0.204, 0.164

**NCc1cccc(/C=C\CCc2ccccc2)c1, C17H19N**

Frequencies (harmonic, cm-1): 28, 44, 58, 68, 76, 94, 131, 151, 166, 240, 256, 284, 315, 338, 351, 383, 413, 439, 468, 487, 505, 541, 573, 608, 628, 696, 714, 715, 734, 751, 772, 782, 821, 855, 862, 879, 910, 920, 923, 934, 960, 968, 989, 992, 1000, 1007, 1016, 1018, 1034, 1050, 1056, 1095, 1105, 1108, 1158, 1165, 1174, 1186, 1190, 1200, 1225, 1242, 1257, 1277, 1324, 1330, 1344, 1347, 1365, 1370, 1374, 1394, 1441, 1468, 1486, 1490, 1495, 1496, 1521, 1534, 1628, 1631, 1651, 1652, 1659, 1698, 3024, 3038, 3049, 3083, 3094, 3097, 3126, 3151, 3158, 3167, 3176, 3176, 3179, 3186, 3195, 3197, 3206, 3484, 3568
Zero-point energy: 834.0 kJ/mol
Entropy at 298.15 K (vibrations below 60 cm^-1 counted as 60): 539.8 J/(mol K)
Rotational constants (GHz): 0.553, 0.370, 0.270

**Nc1cccc(/C=C/CC(F)(F)F)c1, C10H10F3N**

Frequencies (harmonic, cm-1): 17, 46, 48, 81, 136, 206, 227, 258, 281, 291, 331, 372, 425, 452, 480, 536, 543, 555, 577, 635, 637, 666, 699, 769, 787, 827, 868, 876, 894, 931, 982, 989, 996, 1013, 1080, 1095, 1137, 1147, 1181, 1186, 1201, 1275, 1290, 1315, 1333, 1339, 1356, 1359, 1406, 1475, 1501, 1532, 1636, 1654, 1670, 1712, 3062, 3124, 3142, 3169, 3175, 3178, 3184, 3202, 3567, 3670
Zero-point energy: 483.2 kJ/mol
Entropy at 298.15 K (vibrations below 60 cm^-1 counted as 60): 475.0 J/(mol K)
Rotational constants (GHz): 1.653, 0.258, 0.235

**Nc1cccc(/C=C/CC2CC2)c1, C12H15N**

Frequencies (harmonic, cm-1): 16, 47, 65, 90, 139, 213, 230, 250, 275, 304, 330, 394, 425, 452, 504, 538, 585, 621, 652, 698, 763, 776, 787, 817, 831, 843, 876, 890, 913, 936, 973, 980, 992, 1010, 1014, 1048, 1074, 1090, 1099, 1137, 1139, 1157, 1184, 1197, 1203, 1225, 1252, 1292, 1307, 1332, 1338, 1354, 1374, 1418, 1472, 1483, 1500, 1518, 1531, 1635, 1654, 1669, 1707, 3011, 3067, 3136, 3139, 3145, 3147, 3162, 3173, 3174, 3183, 3200, 3226, 3239, 3565, 3667
Zero-point energy: 633.1 kJ/mol
Entropy at 298.15 K (vibrations below 60 cm^-1 counted as 60): 466.5 J/(mol K)
Rotational constants (GHz): 1.929, 0.303, 0.267